Calculated conformers (isolated molecules, atoms numbered as in the SMILES, hydrogens last, machine-learned potential, ±0.4 kJ/mol)

N[C@H]1CC[C@@H]1Cc1ccccc1

conformer: shape | energy above the lowest (kJ/mol)
1: H13-N1-C2-C3 -176°; C4-C5-C6-C7 -170°; C5-C6-C7-C8 -82° | 0.00
2: H13-N1-C2-C3 -44°; C4-C5-C6-C7 -52°; C5-C6-C7-C8 89° | 2.22
3: H13-N1-C2-C3 -43°; C4-C5-C6-C7 71°; C5-C6-C7-C8 85° | 2.63
4: H13-N1-C2-C3 -61°; C4-C5-C6-C7 71°; C5-C6-C7-C8 86° | 3.70
5: H13-N1-C2-C3 -61°; C4-C5-C6-C7 -51°; C5-C6-C7-C8 -90° | 5.13

C=C/C=C(\CC(C)=O)C(=O)C(C)(C)C

1: C1-C2-C3-C4 -179°; C3-C4-C5-C6 -127°; C4-C5-C6-C7 -163°; C3-C4-C9-O10 -150°; C4-C9-C11-C12 -85° | 0.00
2: C1-C2-C3-C4 180°; C3-C4-C5-C6 -75°; C4-C5-C6-C7 -62°; C3-C4-C9-O10 165°; C4-C9-C11-C12 -170° | 0.06
3: C1-C2-C3-C4 179°; C3-C4-C5-C6 97°; C4-C5-C6-C7 137°; C3-C4-C9-O10 -163°; C4-C9-C11-C12 -73° | 0.95
4: C1-C2-C3-C4 180°; C3-C4-C5-C6 135°; C4-C5-C6-C7 -73°; C3-C4-C9-O10 -87°; C4-C9-C11-C12 164° | 13.11